Bonds broken and formed, computed (isolated molecules, 298.15 K, bond dissociation enthalpies in kJ/mol, ±2 kJ/mol)

CC(=O)OC(C#N)CCCl + water (O) → OCCl + CC(=O)OC(C)C#N; broken C-C in CC(=O)OC(C#N)CCCl 378, O-H in water (O) 496; formed C-O in OCCl 396, C-H in CC(=O)OC(C)C#N 435; ΔH 874 - 831 = 43 kJ/mol

CC(=O)OC(C)B(O)O + bromine (BrBr) → CC(Br)B(O)O + CC(=O)OBr; broken C-O in CC(=O)OC(C)B(O)O 350, Br-Br in bromine (BrBr) 192; formed C-Br in CC(Br)B(O)O 276, O-Br in CC(=O)OBr 178; ΔH 542 - 454 = 88 kJ/mol